**Calculated conformers of N[C@@H]1CCO[C@@H]1SCC(=O)[C@@H]1CC[C@@H](CCO)C1 (gas phase, atoms numbered as in the SMILES, hydrogens last, ±0.4 kJ/mol)**

| conformer | shape | relative energy (kJ/mol) |
| --- | --- | --- |
| 1 | H19-N1-C2-C3 -179°; O5-C6-S7-C8 87°; C6-S7-C8-C9 -56°; S7-C8-C9-O10 88°; C8-C9-C11-C12 179°; hydrogen bond O17-H···O5 1.90 Å | 0.00 |
| 2 | H19-N1-C2-C3 58°; O5-C6-S7-C8 47°; C6-S7-C8-C9 58°; S7-C8-C9-O10 17°; C8-C9-C11-C12 -161° | 14.02 |
| 3 | H19-N1-C2-C3 174°; O5-C6-S7-C8 -42°; C6-S7-C8-C9 59°; S7-C8-C9-O10 -138°; C8-C9-C11-C12 -153° | 18.82 |
| 4 | H19-N1-C2-C3 -72°; O5-C6-S7-C8 63°; C6-S7-C8-C9 75°; S7-C8-C9-O10 -94°; C8-C9-C11-C12 -159° | 24.08 |
| 5 | H19-N1-C2-C3 59°; O5-C6-S7-C8 110°; C6-S7-C8-C9 70°; S7-C8-C9-O10 -86°; C8-C9-C11-C12 -53° | 30.92 |